Computed reaction energies (isolated molecules, 298.15 K, from a machine-learned potential, ±3 kJ/mol):

reaction: type, ΔH (kJ/mol), ΔG (kJ/mol)
O=C1CC(S)(Cl)CN1O + hydrogen chloride (Cl) → O=C1CC(S)CN1O + chlorine (ClCl): reverse of the chlorination of a saturated carbon, 111.9, 109.4
O=C1C(Cl)C(S)CN1O + hydrogen chloride (Cl) → O=C1CC(S)CN1O + chlorine (ClCl): reverse of the chlorination of a saturated carbon, 107.7, 105.2
O=[N+]([O-])c1cnc2cc(O)ccc2c1 + water (O) → Oc1ccc2cccnc2c1 + nitric acid (O[N+](=O)[O-]): reverse of the nitration of the aromatic ring with nitric acid, 122.1, 116.7
Oc1ccc2ccc(Cl)nc2c1 + hydrogen chloride (Cl) → Oc1ccc2cccnc2c1 + chlorine (ClCl): reverse of the chlorination of the aromatic ring, 132.0, 130.1
Oc1ccc2c(Cl)ccnc2c1 + hydrogen chloride (Cl) → Oc1ccc2cccnc2c1 + chlorine (ClCl): reverse of the chlorination of the aromatic ring, 123.1, 121.0
O=[N+]([O-])c1ccc2ccc(O)cc2n1 + water (O) → Oc1ccc2cccnc2c1 + nitric acid (O[N+](=O)[O-]): reverse of the nitration of the aromatic ring with nitric acid, 122.3, 116.8